Geometry, calculated (isolated molecules, Å, at the energy minimum)

CCC/C(CF)=N/C, C6H12FN:

20
CCC/C(CF)=N/C C6H12FN
H -1.325 -0.277 -1.107
H 1.962 -1.434 2.206
H -1.624 0.540 0.392
C -0.460 -1.919 0.972
C 0.125 -0.655 0.387
H -0.717 3.318 -1.967
C -1.188 2.421 -1.566
C -0.825 0.279 -0.308
N 1.364 -0.379 0.468
C -0.172 1.532 -0.864
H -1.975 2.735 -0.881
H 2.190 -2.323 0.696
H -0.282 -1.962 2.047
H 0.625 1.248 -1.551
H 0.313 2.075 -0.053
C 2.230 -1.330 1.151
F -1.825 -1.989 0.765
H 3.255 -0.976 1.098
H -0.007 -2.799 0.511
H -1.662 1.894 -2.395

Rotational constants (GHz): 2.492, 1.262, 0.860

CCC/C(CF)=N\C, C6H12FN:

20
CCC/C(CF)=N\C C6H12FN
C -1.260 0.518 -0.046
H 1.503 -1.976 -1.828
H -1.327 2.669 -0.285
H 0.119 0.311 -1.677
H 0.767 1.209 -0.315
C 0.809 -0.925 -0.094
H 2.632 0.142 2.098
C 1.566 -0.041 1.963
C 0.161 0.344 -0.588
H 1.078 0.895 1.692
H -1.853 -0.351 -0.331
H 1.176 -0.373 2.923
C -1.907 1.791 -0.570
H -2.916 1.913 -0.179
H -1.230 0.535 1.045
H 0.958 -3.020 -0.487
H -1.969 1.772 -1.658
F -0.481 -2.188 -1.641
C 0.767 -2.101 -1.032
N 1.407 -1.124 1.012

Rotational constants (GHz): 1.986, 1.629, 0.971

CCC/C(CN)=N\C, C6H14N2:

22
CCC/C(CN)=N\C C6H14N2
N 0.736 0.740 -1.483
N -0.068 -1.502 -2.920
C -0.942 0.176 1.285
H -1.078 1.213 0.973
H -0.873 -1.926 -1.047
H -1.967 0.439 3.179
H 0.448 2.776 -1.249
H 0.817 -2.306 -1.216
C 0.437 -0.270 -0.771
C -1.014 0.072 2.801
C 0.062 -1.558 -1.479
C 1.106 1.998 -0.864
H 2.118 2.253 -1.178
H -1.760 -0.391 0.834
H 1.063 2.017 0.227
H -0.220 0.655 3.268
H -0.832 -0.880 -3.152
C 0.389 -0.342 0.736
H 0.751 -1.034 -3.290
H 1.212 0.217 1.181
H -0.900 -0.962 3.125
H 0.517 -1.384 1.040

Rotational constants (GHz): 2.704, 1.207, 0.908

CCC/C(Cc1ccccc1)=N/C, C12H17N:

30
CCC/C(Cc1ccccc1)=N/C C12H17N
C -2.866 -0.190 2.351
H 2.358 -2.742 -1.127
H -1.023 0.018 3.431
H -0.974 -1.105 -1.939
H 0.747 2.830 0.442
C -1.482 -0.220 2.482
H -4.519 -0.461 1.008
H 0.395 -0.550 1.500
H 0.450 0.925 -2.747
C 0.584 1.026 -1.665
C -0.389 -1.233 -1.026
H 2.631 1.653 -1.666
H 1.938 1.557 0.726
H -0.114 -2.286 -0.967
C 1.708 2.428 0.115
H -0.380 1.369 -1.276
H -3.098 -1.044 -0.920
H 3.247 -2.031 0.213
C -2.642 -0.818 0.035
C 2.288 -2.035 -0.299
C 1.665 2.052 -1.360
N 2.028 -0.694 -0.802
H 2.469 3.183 0.307
C -0.682 -0.549 1.393
C 0.843 -0.359 -1.123
H 1.528 -2.397 0.397
H 1.475 2.945 -1.959
H -3.487 0.072 3.195
C -3.444 -0.489 1.122
C -1.253 -0.857 0.157

Rotational constants (GHz): 1.172, 0.506, 0.457

CCC/C(Cc1ccccc1)=N\C, C12H17N:

30
CCC/C(Cc1ccccc1)=N\C C12H17N
H -1.267 -0.837 1.245
C -0.914 1.262 -0.815
H 0.370 -0.609 3.171
H 1.764 3.105 -1.800
H -0.670 -2.458 0.954
C -0.589 3.174 0.633
H 1.000 0.093 0.840
H 1.007 -2.220 2.852
C -1.300 2.030 0.280
H -1.820 -0.063 -2.246
H 0.507 1.063 -2.406
H 1.616 -1.514 0.522
C 0.907 2.805 -1.213
H 0.109 -3.943 -2.075
C -1.629 -0.017 -1.176
H 0.470 -3.429 -0.417
C -0.800 -1.224 -0.799
H -2.584 -0.058 -0.648
H -0.902 3.761 1.486
C 1.102 -1.166 2.585
C 0.198 1.662 -1.559
H 1.481 -2.896 -1.767
H 2.094 -0.832 2.885
C 0.517 3.564 -0.112
N -0.368 -1.955 -1.750
C 0.457 -3.113 -1.462
C -0.530 -1.411 0.678
C 0.871 -0.959 1.096
H -2.165 1.733 0.860
H 1.068 4.453 0.158

Rotational constants (GHz): 1.130, 0.545, 0.454